Tautomers, computed (gas phase, 298.15 K, from a machine-learned potential, ±0.6 kcal/mol)

| tautomer A | tautomer B | ΔH (A to B) (kcal/mol) | ΔG (A to B) (kcal/mol) | B at equilibrium (%) |
| --- | --- | --- | --- | --- |
| CC(=O)c1cccc(OCCc2ccccc2)c1 | C=C(O)c1cccc(OCCc2ccccc2)c1 | 12.6 | 12.6 | <1 |
| CCC(=O)C=CCN(C)C | CC=C(O)C=CCN(C)C | 5.7 | 6.7 | <1 |
| CSc1ccc2c(NC(C)=O)c[nH]c2c1 | CSc1ccc2c(N=C(C)O)c[nH]c2c1 | 11.4 | 12.0 | <1 |
| CSc1ccc2c(NC(C)=O)c[nH]c2c1 | C=C(O)Nc1c[nH]c2cc(SC)ccc12 | 25.5 | 25.9 | <1 |
| CC(=O)C1CN1C(=O)O | CC(O)=C1CN1C(=O)O | 18.5 | 19.1 | <1 |
| CC(=O)C1CN1C(=O)O | C=C(O)C1CN1C(=O)O | 9.6 | 10.4 | <1 |